Enthalpies of isomers (computed, gas phase, 298.15 K)

C2H7NO4S (±0.4 kcal/mol):

| isomer | relative enthalpy (kcal/mol) |
| --- | --- |
| NCCOS(=O)(=O)O | 0.0 |
| COS(=O)(=O)OCN | 12.8 |
| O=S(=O)(CO)NCO | 13.6 |

C8H8N4O3S (±0.3 kcal/mol):

| isomer | relative enthalpy (kcal/mol) |
| --- | --- |
| CS(=O)(=O)c1c[nH]cc1/C=C/c1nnno1 | 0.0 |
| CS(=O)(=O)c1c[nH]cc1/C=C\c1nnno1 | 0.9 |

C18H31N3S (±0.9 kcal/mol):

| isomer | relative enthalpy (kcal/mol) |
| --- | --- |
| CN(C/N=C/[C@H]1C[C@H]2CCCC[C@]23CCCN[C@@H]3C1)[C@H]1CS1 | 0.0 |
| C(=C/[C@@H]1CC[C@H]2CCCN[C@@H]21)/[C@H]1CNCN[C@H]2CCCS[C@H]12 | 0.5 |
| C=C[C@H]1N[C@@H]2[C@H](C(C)C)CCC[C@]2(N(C)[C@H]2C[C@H]2C(=C)N)S1 | 27.1 |

C12H12N4O4S2 (±0.3 kcal/mol):

| isomer | relative enthalpy (kcal/mol) |
| --- | --- |
| CC(=O)c1ncccc1S(=O)(=O)N[C@H](c1csnn1)[C@@H]1CO1 | 0.0 |
| CC(=O)c1ncccc1S(=O)(=O)N[C@H](c1csnn1)[C@H]1CO1 | 2.0 |